# Electron affinities of radicals (calculated, isolated molecules, 298.15 K, ±1.9 kJ/mol)

radical: anion | electron affinity (kJ/mol)
ClC1CCCC[N]C1: ClC1CCCC[N-]C1 | 118
[O]S(=O)(=O)CC1CO1: O=S(=O)([O-])CC1CO1 | 459